Computed reaction enthalpies from bond strengths (gas phase, 298.15 K, bond dissociation enthalpies in kJ/mol, ±2 kJ/mol):

COC1C=C1c1ccc(F)cc1 + methane, C -> COC1C=C1c1ccc(C)cc1 + hydrogen fluoride, F
Broken: C-F in COC1C=C1c1ccc(F)cc1 529.7, C-H in methane, C 438.0
Formed: C-C in COC1C=C1c1ccc(C)cc1 433.0, F-H in hydrogen fluoride, F 570.3
ΔH = 967.7 - 1003.3 = -35.6 kJ/mol